# Conformers, computed (gas phase, atoms numbered as in the SMILES, hydrogens last, machine-learned potential, ±0.004 eV)

## CS(=O)(=O)[C@H]1CC[C@@H]2CCCC[C@@H]2C1

conformer	shape	energy above the lowest (eV)
1	C1-S2-C5-C6 175°; S2 on C5 equatorial; C9 on C8 equatorial; C12 on C13 axial; C7 on C8 axial; C14 on C13 equatorial	0.000
2	C1-S2-C5-C6 178°	0.233
3	C1-S2-C5-C6 65°	0.248
4	C1-S2-C5-C6 176°	0.251
5	C1-S2-C5-C6 64°	0.251

## C#C[C@H]1CCC[C@H]1SC

conformer	shape	energy above the lowest (eV)
1	C6-C7-S8-C9 -179°	0.000
2	C6-C7-S8-C9 -157°	0.007
3	C6-C7-S8-C9 42°	0.050

## O=C(O)CC(=O)C(=O)c1ccc(F)cc1

conformer	shape	energy above the lowest (eV)
1	O1-C2-O3-H16 0°; O1-C2-C4-C5 3°; C2-C4-C5-O6 -121°; C4-C5-C7-O8 37°; C5-C7-C9-C10 -168°	0.000
2	O1-C2-O3-H16 0°; O1-C2-C4-C5 -6°; C2-C4-C5-O6 123°; C4-C5-C7-O8 -35°; C5-C7-C9-C10 -11°	0.001
3	O1-C2-O3-H16 0°; O1-C2-C4-C5 0°; C2-C4-C5-O6 -118°; C4-C5-C7-O8 38°; C5-C7-C9-C10 -166°	0.001
4	O1-C2-O3-H16 -1°; O1-C2-C4-C5 160°; C2-C4-C5-O6 129°; C4-C5-C7-O8 -31°; C5-C7-C9-C10 -12°	0.057

## O=C=C(CCO)CCc1ccccc1

conformer	shape	energy above the lowest (eV)
1	C2-C3-C4-C5 -106°; C3-C4-C5-O6 64°; C4-C5-O6-H19 -71°; C2-C3-C7-C8 40°; C3-C7-C8-C9 61°	0.000
2	C2-C3-C4-C5 -92°; C3-C4-C5-O6 -60°; C4-C5-O6-H19 78°; C2-C3-C7-C8 38°; C3-C7-C8-C9 66°	0.059
3	C2-C3-C4-C5 -111°; C3-C4-C5-O6 62°; C4-C5-O6-H19 -50°; C2-C3-C7-C8 -99°; C3-C7-C8-C9 66°	0.068
4	C2-C3-C4-C5 -107°; C3-C4-C5-O6 63°; C4-C5-O6-H19 -52°; C2-C3-C7-C8 -89°; C3-C7-C8-C9 -58°	0.071
5	C2-C3-C4-C5 -33°; C3-C4-C5-O6 -65°; C4-C5-O6-H19 54°; C2-C3-C7-C8 -109°; C3-C7-C8-C9 61°	0.123